Vibrations, computed (isolated molecules, harmonic)

COc1c(Br)nc2noc(C(N)=O)c2c1/C=N\O, C9H7BrN4O4:

Vibrational wavenumbers, cm⁻¹: 35, 47, 62, 65, 107, 112, 130, 154, 158, 178, 202, 219, 246, 253, 297, 323, 374, 386, 404, 422, 469, 506, 506, 533, 544, 586, 634, 648, 681, 721, 761, 780, 786, 798, 833, 882, 934, 980, 993, 1048, 1092, 1101, 1140, 1181, 1217, 1235, 1292, 1328, 1337, 1381, 1403, 1447, 1482, 1495, 1502, 1508, 1537, 1596, 1626, 1679, 1699, 1769, 3035, 3112, 3167, 3206, 3603, 3740, 3837
Zero-point energy: 439.9 kJ/mol
Entropy at 298.15 K (vibrations below 60 cm^-1 counted as 60): 556.5 J/(mol K)
Rotational constants (GHz): 0.638, 0.219, 0.172

CO/C(CB(O)O)=N/CC(=O)O, C5H10BNO5:

Vibrational wavenumbers, cm⁻¹: 43, 53, 74, 83, 111, 125, 192, 222, 249, 296, 327, 346, 411, 441, 477, 505, 533, 600, 606, 647, 662, 669, 734, 808, 837, 872, 892, 1024, 1038, 1040, 1093, 1119, 1160, 1175, 1187, 1212, 1234, 1263, 1317, 1320, 1381, 1416, 1455, 1460, 1480, 1490, 1491, 1511, 1733, 1821, 3016, 3048, 3062, 3109, 3137, 3145, 3170, 3772, 3810, 3854
Zero-point energy: 450.8 kJ/mol
Entropy at 298.15 K (vibrations below 60 cm^-1 counted as 60): 471.0 J/(mol K)
Rotational constants (GHz): 1.045, 0.804, 0.524

CO/C(CB(O)O)=N\CC(=O)O, C5H10BNO5:

Vibrational wavenumbers, cm⁻¹: 39, 48, 62, 69, 103, 118, 177, 204, 216, 258, 297, 310, 419, 435, 498, 546, 562, 589, 615, 644, 670, 697, 815, 820, 873, 890, 893, 996, 1034, 1098, 1122, 1150, 1170, 1180, 1194, 1229, 1233, 1254, 1335, 1361, 1390, 1413, 1441, 1461, 1470, 1490, 1510, 1516, 1713, 1849, 3037, 3056, 3056, 3084, 3103, 3138, 3171, 3590, 3692, 3855
Zero-point energy: 450.1 kJ/mol
Entropy at 298.15 K (vibrations below 60 cm^-1 counted as 60): 480.7 J/(mol K)
Rotational constants (GHz): 1.155, 0.558, 0.388

NCCC(=O)O, C3H7NO2:

Vibrational wavenumbers, cm⁻¹: 58, 150, 242, 306, 369, 493, 529, 628, 664, 814, 873, 908, 962, 1077, 1127, 1145, 1216, 1241, 1324, 1358, 1424, 1440, 1458, 1510, 1660, 1811, 3009, 3059, 3091, 3109, 3512, 3597, 3770
Zero-point energy: 286.7 kJ/mol
Entropy at 298.15 K (vibrations below 60 cm^-1 counted as 60): 336.4 J/(mol K)
Rotational constants (GHz): 7.338, 2.366, 2.005